Calculated heats of reaction (gas phase, 298.15 K, ±0.4 to 0.9 kcal/mol)

reaction	ΔH (kcal/mol)
CSCOC(F)(F)F + ClCl (chlorine) = FC(F)(F)OCSCCl + Cl (hydrogen chloride)	-26.7
CSCOC(F)(F)F + ClCl (chlorine) = CSC(Cl)OC(F)(F)F + Cl (hydrogen chloride)	-26.1
CSCOC(F)(F)F + OO (hydrogen peroxide) = CS(=O)COC(F)(F)F + O (water)	-48.4
C=C(C)C(O)C=CCc1ccccc1 + Cl (hydrogen chloride) = C=C(C)C(O)C(Cl)CCc1ccccc1	-18.1
C=C(C)C(O)C=CCc1ccccc1 + O[N+](=O)[O-] (nitric acid) = C=C(C)C(O)C=CCc1ccc([N+](=O)[O-])cc1 + O (water)	-29.3
C=C(C)C(O)C=CCc1ccccc1 + Br (hydrogen bromide) = CC(C)(Br)C(O)C=CCc1ccccc1	-21.1
C=C(C)C(O)C=CCc1ccccc1 + ClCl (chlorine) = C=C(C)C(O)C=CCc1ccccc1Cl + Cl (hydrogen chloride)	-29.8
C#CC(O)CC(=O)CCC=C + O (water) = C#CC(O)CC(=O)CCCCO	-10.4
C#CC(O)CC(=O)CCC=C + C (methane) = C#CCO (hydroxymethylacetylene) + C=CCCC(=O)CC	7.1
C#CC(O)CC(=O)CCC=C + NO (hydroxylamine) = C#CC(O)CC(CCC=C)=NO + O (water)	-9.5
C#CC(O)CC(=O)CCC=C = C#CC=CC(=O)CCC=C + O (water)	6.4
CC(=N)Br + C (methane) = CC (ethane) + N=CBr	9.7
CC(=N)Br + ClCl (chlorine) = N=C(Br)CCl + Cl (hydrogen chloride)	-23.2
CC(=N)Br + Cl (hydrogen chloride) = CC(=N)Cl + Br (hydrogen bromide)	1.0
CC(=N)Br + [H][H] (hydrogen) = CC(N)Br	-22.9